**Vibrations, calculated (isolated molecules, harmonic)**

CC(=O)CN(C(=O)O)c1ccncc1, C9H10N2O3

Harmonic vibrations (cm^-1): 36, 49, 73, 81, 106, 128, 136, 238, 274, 298, 354, 391, 405, 430, 459, 517, 540, 572, 630, 670, 686, 750, 770, 796, 819, 844, 860, 870, 977, 987, 1003, 1006, 1013, 1090, 1101, 1113, 1155, 1207, 1230, 1245, 1255, 1289, 1362, 1386, 1391, 1405, 1439, 1456, 1475, 1482, 1487, 1539, 1617, 1642, 1782, 1796, 3043, 3065, 3113, 3118, 3168, 3176, 3179, 3216, 3230, 3805
Zero-point energy: 117.0 kcal/mol
Entropy at 298.15 K (vibrations below 60 cm^-1 counted as 60): 477.3 J/(mol K)
Rotational constants (GHz): 1.165, 0.513, 0.392

CC(=O)CN(CC(=O)O)C(=O)O, C6H9NO5

Harmonic vibrations (cm^-1): 35, 43, 86, 96, 119, 140, 151, 219, 292, 300, 365, 391, 427, 457, 524, 540, 566, 617, 653, 708, 782, 822, 834, 849, 869, 893, 980, 1007, 1063, 1150, 1204, 1220, 1229, 1277, 1341, 1359, 1372, 1387, 1400, 1410, 1451, 1458, 1472, 1484, 1513, 1779, 1792, 1832, 3045, 3058, 3085, 3110, 3117, 3146, 3172, 3484, 3812
Zero-point energy: 101.5 kcal/mol
Entropy at 298.15 K (vibrations below 60 cm^-1 counted as 60): 460.0 J/(mol K)
Rotational constants (GHz): 1.381, 0.726, 0.576

CC(=O)CN(CO)C(=O)O, C5H9NO4

Harmonic vibrations (cm^-1): 31, 60, 98, 118, 156, 172, 245, 304, 340, 409, 465, 485, 535, 545, 599, 629, 665, 790, 815, 832, 881, 994, 1034, 1060, 1096, 1163, 1190, 1220, 1240, 1346, 1352, 1388, 1398, 1413, 1455, 1467, 1473, 1484, 1497, 1537, 1777, 1783, 3031, 3043, 3056, 3114, 3126, 3150, 3171, 3688, 3814
Zero-point energy: 95.4 kcal/mol
Entropy at 298.15 K (vibrations below 60 cm^-1 counted as 60): 424.8 J/(mol K)
Rotational constants (GHz): 1.877, 1.113, 0.841

CC(=O)CN(OC(C)=O)C(=O)O, C6H9NO5

Harmonic vibrations (cm^-1): 26, 41, 52, 56, 63, 96, 104, 180, 204, 266, 338, 354, 394, 438, 463, 524, 537, 568, 588, 634, 703, 768, 781, 828, 862, 901, 1012, 1016, 1050, 1071, 1132, 1183, 1212, 1249, 1271, 1320, 1362, 1397, 1408, 1448, 1480, 1481, 1485, 1485, 1512, 1785, 1796, 1866, 3042, 3069, 3082, 3114, 3144, 3146, 3168, 3187, 3806
Zero-point energy: 99.4 kcal/mol
Entropy at 298.15 K (vibrations below 60 cm^-1 counted as 60): 488.9 J/(mol K)
Rotational constants (GHz): 1.142, 0.763, 0.561